**Electron affinities of radicals (computed, gas phase, 298.15 K, machine-learned potential, ±2 kJ/mol)**

radical: anion, electron affinity (kJ/mol)
[CH2]C(=O)C(C)(C)CC(C)C: [CH2-]C(=O)C(C)(C)CC(C)C, 195
[CH2]C(=O)C(C)(C)CC(F)(F)F: [CH2-]C(=O)C(C)(C)CC(F)(F)F, 213
[CH2]C(=O)C(C)(C)CCN: [CH2-]C(=O)C(C)(C)CCN, 197
[CH2]C(=O)C(C)(C)CCO: [CH2-]C(=O)C(C)(C)CCO, 232
CC(=O)C(C)(C)CC[O]: CC(=O)C(C)(C)CC[O-], 218
[CH2]C(=O)C(C)(C)CF: [CH2-]C(=O)C(C)(C)CF, 206
[CH2]C(=O)C(C)(C)CO: [CH2-]C(=O)C(C)(C)CO, 226
CC(=O)C(C)(C)C[O]: CC(=O)C(C)(C)C[O-], 234
[CH2]C(=O)C(C)(C)C[N+](=O)[O-]: [CH2-]C(=O)C(C)(C)C[N+](=O)[O-], 233
[CH2]C(=O)C(C)(C)Cc1ccccc1: [CH2-]C(=O)C(C)(C)Cc1ccccc1, 203